Bond strengths, computed (isolated molecules, 298.15 K, machine-learned potential, ±0.5 kcal/mol):

CC(=O)NC1CC(CO)C(=O)O1

| bond | radicals formed | bond dissociation enthalpy (kcal/mol) |
| --- | --- | --- |
| C-C | [CH3] + O=[C]NC1CC(CO)C(=O)O1 | 88.9 |
| C-N | C[C]=O + [NH]C1CC(CO)C(=O)O1 | 95.8 |
| C-N | CC([NH])=O + O=C1O[CH]CC1CO | 97.4 |
| C-C | CC(=O)NC1C[CH]C(=O)O1 + [CH2]O | 84.1 |
| C-O | [CH2]C1CC(NC(C)=O)OC1=O + [OH] | 96.9 |
| C-H | [CH2]C(=O)NC1CC(CO)C(=O)O1 + [H] | 98.5 |
| N-H | CC(=O)[N]C1CC(CO)C(=O)O1 + [H] | 108.1 |
| C-H | CC(=O)N[C]1CC(CO)C(=O)O1 + [H] | 95.7 |
| C-H | CC(=O)NC1[CH]C(CO)C(=O)O1 + [H] | 99.2 |
| C-H | CC(=O)NC1C[C](CO)C(=O)O1 + [H] | 93.9 |
| C-H | CC(=O)NC1CC([CH]O)C(=O)O1 + [H] | 95.5 |
| O-H | CC(=O)NC1CC(C[O])C(=O)O1 + [H] | 106.3 |

CC(=O)NC1CC(Cl)C(=O)O1

| bond | radicals formed | bond dissociation enthalpy (kcal/mol) |
| --- | --- | --- |
| C-C | [CH3] + O=[C]NC1CC(Cl)C(=O)O1 | 90.7 |
| C-N | C[C]=O + [NH]C1CC(Cl)C(=O)O1 | 95.9 |
| C-N | CC([NH])=O + O=C1O[CH]CC1Cl | 98.1 |
| C-Cl | CC(=O)NC1C[CH]C(=O)O1 + [Cl] | 75.9 |
| C-H | [CH2]C(=O)NC1CC(Cl)C(=O)O1 + [H] | 98.8 |
| N-H | CC(=O)[N]C1CC(Cl)C(=O)O1 + [H] | 109.7 |
| C-H | CC(=O)N[C]1CC(Cl)C(=O)O1 + [H] | 96.5 |
| C-H | CC(=O)NC1[CH]C(Cl)C(=O)O1 + [H] | 99.0 |
| C-H | CC(=O)NC1C[C](Cl)C(=O)O1 + [H] | 91.3 |

CC(=O)NC1CC(Cl)OC1=O

| bond | radicals formed | bond dissociation enthalpy (kcal/mol) |
| --- | --- | --- |
| C-C | [CH3] + O=[C]NC1CC(Cl)OC1=O | 90.0 |
| C-N | C[C]=O + [NH]C1CC(Cl)OC1=O | 96.5 |
| C-N | CC([NH])=O + O=C1[CH]CC(Cl)O1 | 91.0 |
| C-Cl | CC(=O)NC1C[CH]OC1=O + [Cl] | 83.2 |
| C-H | [CH2]C(=O)NC1CC(Cl)OC1=O + [H] | 98.4 |
| N-H | CC(=O)[N]C1CC(Cl)OC1=O + [H] | 108.1 |
| C-H | CC(=O)N[C]1CC(Cl)OC1=O + [H] | 84.2 |
| C-H | CC(=O)NC1[CH]C(Cl)OC1=O + [H] | 100.9 |
| C-H | CC(=O)NC1C[C](Cl)OC1=O + [H] | 98.1 |